# Effects of one substituent (computed, gas phase, 298.15 K, from a machine-learned potential, ±2 kJ/mol)

## Bond dissociation enthalpy

{"substituent": "amino", "molecule": "CN(C)CC#CCN", "product": "[CH2]N(C)C + [C]#CCN", "bond_dissociation_enthalpy_kj_per_mol": 482}
{"substituent": "dimethylamino", "molecule": "CN(C)CC#CCN(C)C", "product": "[CH2]N(C)C + [C]#CCN(C)C", "bond_dissociation_enthalpy_kj_per_mol": 482}
{"substituent": "H", "molecule": "CC#CCN(C)C", "product": "[C]#CC + [CH2]N(C)C", "bond_dissociation_enthalpy_kj_per_mol": 483}
{"substituent": "methyl", "molecule": "CCC#CCN(C)C", "product": "[C]#CCC + [CH2]N(C)C", "bond_dissociation_enthalpy_kj_per_mol": 483}
{"substituent": "aminomethyl", "molecule": "CN(C)CC#CCCN", "product": "[CH2]N(C)C + [C]#CCCN", "bond_dissociation_enthalpy_kj_per_mol": 483}
{"substituent": "ethyl", "molecule": "CCCC#CCN(C)C", "product": "[C]#CCCC + [CH2]N(C)C", "bond_dissociation_enthalpy_kj_per_mol": 484}
{"substituent": "hydroxymethyl", "molecule": "CN(C)CC#CCCO", "product": "[CH2]N(C)C + [C]#CCCO", "bond_dissociation_enthalpy_kj_per_mol": 484}
{"substituent": "isopropyl", "molecule": "CC(C)CC#CCN(C)C", "product": "[C]#CCC(C)C + [CH2]N(C)C", "bond_dissociation_enthalpy_kj_per_mol": 484}
{"substituent": "methoxy", "molecule": "COCC#CCN(C)C", "product": "[C]#CCOC + [CH2]N(C)C", "bond_dissociation_enthalpy_kj_per_mol": 485}
{"substituent": "hydroxy", "molecule": "CN(C)CC#CCO", "product": "[CH2]N(C)C + [C]#CCO", "bond_dissociation_enthalpy_kj_per_mol": 485}
{"substituent": "tert-butyl", "molecule": "CN(C)CC#CCC(C)(C)C", "product": "[CH2]N(C)C + [C]#CCC(C)(C)C", "bond_dissociation_enthalpy_kj_per_mol": 485}
{"substituent": "phenyl", "molecule": "CN(C)CC#CCc1ccccc1", "product": "[CH2]N(C)C + [C]#CCc1ccccc1", "bond_dissociation_enthalpy_kj_per_mol": 485}
{"substituent": "vinyl", "molecule": "C=CCC#CCN(C)C", "product": "[C]#CCC=C + [CH2]N(C)C", "bond_dissociation_enthalpy_kj_per_mol": 486}
{"substituent": "cyclopropyl", "molecule": "CN(C)CC#CCC1CC1", "product": "[CH2]N(C)C + [C]#CCC1CC1", "bond_dissociation_enthalpy_kj_per_mol": 486}
{"substituent": "methylthio", "molecule": "CSCC#CCN(C)C", "product": "[C]#CCSC + [CH2]N(C)C", "bond_dissociation_enthalpy_kj_per_mol": 486}
{"substituent": "benzyl", "molecule": "CN(C)CC#CCCc1ccccc1", "product": "[CH2]N(C)C + [C]#CCCc1ccccc1", "bond_dissociation_enthalpy_kj_per_mol": 487}
{"substituent": "mercapto", "molecule": "CN(C)CC#CCS", "product": "[CH2]N(C)C + [C]#CCS", "bond_dissociation_enthalpy_kj_per_mol": 487}
{"substituent": "methoxycarbonyl", "molecule": "COC(=O)CC#CCN(C)C", "product": "[C]#CCC(=O)OC + [CH2]N(C)C", "bond_dissociation_enthalpy_kj_per_mol": 487}
{"substituent": "ethynyl", "molecule": "C#CCC#CCN(C)C", "product": "[C]#CCC#C + [CH2]N(C)C", "bond_dissociation_enthalpy_kj_per_mol": 487}
{"substituent": "formyl", "molecule": "CN(C)CC#CCC=O", "product": "[CH2]N(C)C + [C]#CCC=O", "bond_dissociation_enthalpy_kj_per_mol": 487}
{"substituent": "carbamoyl", "molecule": "CN(C)CC#CCC(N)=O", "product": "[CH2]N(C)C + [C]#CCC(N)=O", "bond_dissociation_enthalpy_kj_per_mol": 488}
{"substituent": "acetyl", "molecule": "CC(=O)CC#CCN(C)C", "product": "[C]#CCC(C)=O + [CH2]N(C)C", "bond_dissociation_enthalpy_kj_per_mol": 488}
{"substituent": "acetamido", "molecule": "CC(=O)NCC#CCN(C)C", "product": "[C]#CCNC(C)=O + [CH2]N(C)C", "bond_dissociation_enthalpy_kj_per_mol": 488}
{"substituent": "fluoro", "molecule": "CN(C)CC#CCF", "product": "[CH2]N(C)C + [C]#CCF", "bond_dissociation_enthalpy_kj_per_mol": 489}
{"substituent": "chloro", "molecule": "CN(C)CC#CCCl", "product": "[CH2]N(C)C + [C]#CCCl", "bond_dissociation_enthalpy_kj_per_mol": 490}
{"substituent": "carboxy", "molecule": "CN(C)CC#CCC(=O)O", "product": "[CH2]N(C)C + [C]#CCC(=O)O", "bond_dissociation_enthalpy_kj_per_mol": 490}
{"substituent": "acetoxy", "molecule": "CC(=O)OCC#CCN(C)C", "product": "[C]#CCOC(C)=O + [CH2]N(C)C", "bond_dissociation_enthalpy_kj_per_mol": 490}
{"substituent": "bromo", "molecule": "CN(C)CC#CCBr", "product": "[CH2]N(C)C + [C]#CCBr", "bond_dissociation_enthalpy_kj_per_mol": 490}
{"substituent": "trifluoromethyl", "molecule": "CN(C)CC#CCC(F)(F)F", "product": "[CH2]N(C)C + [C]#CCC(F)(F)F", "bond_dissociation_enthalpy_kj_per_mol": 491}
{"substituent": "cyano", "molecule": "CN(C)CC#CCC#N", "product": "[CH2]N(C)C + [C]#CCC#N", "bond_dissociation_enthalpy_kj_per_mol": 491}
{"substituent": "methylsulfonyl", "molecule": "CN(C)CC#CCS(C)(=O)=O", "product": "[CH2]N(C)C + [C]#CCS(C)(=O)=O", "bond_dissociation_enthalpy_kj_per_mol": 494}
{"substituent": "nitro", "molecule": "CN(C)CC#CC[N+](=O)[O-]", "product": "[CH2]N(C)C + [C]#CC[N+](=O)[O-]", "bond_dissociation_enthalpy_kj_per_mol": 497}

{"substituent": "tert-butyl", "molecule": "CC(C)(C)c1cccc(C(=O)CCl)c1", "product": "CC(C)(C)c1c[c]cc(C(=O)CCl)c1 + [H]", "bond_dissociation_enthalpy_kj_per_mol": 471}
{"substituent": "dimethylamino", "molecule": "CN(C)c1cccc(C(=O)CCl)c1", "product": "CN(C)c1c[c]cc(C(=O)CCl)c1 + [H]", "bond_dissociation_enthalpy_kj_per_mol": 471}
{"substituent": "isopropyl", "molecule": "CC(C)c1cccc(C(=O)CCl)c1", "product": "CC(C)c1c[c]cc(C(=O)CCl)c1 + [H]", "bond_dissociation_enthalpy_kj_per_mol": 472}
{"substituent": "aminomethyl", "molecule": "NCc1cccc(C(=O)CCl)c1", "product": "NCc1c[c]cc(C(=O)CCl)c1 + [H]", "bond_dissociation_enthalpy_kj_per_mol": 472}
{"substituent": "benzyl", "molecule": "O=C(CCl)c1cccc(Cc2ccccc2)c1", "product": "O=C(CCl)c1c[c]cc(Cc2ccccc2)c1 + [H]", "bond_dissociation_enthalpy_kj_per_mol": 472}
{"substituent": "ethyl", "molecule": "CCc1cccc(C(=O)CCl)c1", "product": "CCc1c[c]cc(C(=O)CCl)c1 + [H]", "bond_dissociation_enthalpy_kj_per_mol": 472}
{"substituent": "methyl", "molecule": "Cc1cccc(C(=O)CCl)c1", "product": "Cc1c[c]cc(C(=O)CCl)c1 + [H]", "bond_dissociation_enthalpy_kj_per_mol": 472}
{"substituent": "phenyl", "molecule": "O=C(CCl)c1cccc(-c2ccccc2)c1", "product": "O=C(CCl)c1c[c]cc(-c2ccccc2)c1 + [H]", "bond_dissociation_enthalpy_kj_per_mol": 472}
{"substituent": "amino", "molecule": "Nc1cccc(C(=O)CCl)c1", "product": "Nc1c[c]cc(C(=O)CCl)c1 + [H]", "bond_dissociation_enthalpy_kj_per_mol": 472}
{"substituent": "H", "molecule": "O=C(CCl)c1ccccc1", "product": "O=C(CCl)c1c[c]ccc1 + [H]", "bond_dissociation_enthalpy_kj_per_mol": 472}
{"substituent": "cyclopropyl", "molecule": "O=C(CCl)c1cccc(C2CC2)c1", "product": "O=C(CCl)c1c[c]cc(C2CC2)c1 + [H]", "bond_dissociation_enthalpy_kj_per_mol": 472}
{"substituent": "vinyl", "molecule": "C=Cc1cccc(C(=O)CCl)c1", "product": "C=Cc1c[c]cc(C(=O)CCl)c1 + [H]", "bond_dissociation_enthalpy_kj_per_mol": 472}
{"substituent": "hydroxymethyl", "molecule": "O=C(CCl)c1cccc(CO)c1", "product": "O=C(CCl)c1c[c]cc(CO)c1 + [H]", "bond_dissociation_enthalpy_kj_per_mol": 473}
{"substituent": "acetamido", "molecule": "CC(=O)Nc1cccc(C(=O)CCl)c1", "product": "CC(=O)Nc1c[c]cc(C(=O)CCl)c1 + [H]", "bond_dissociation_enthalpy_kj_per_mol": 473}
{"substituent": "acetyl", "molecule": "CC(=O)c1cccc(C(=O)CCl)c1", "product": "CC(=O)c1c[c]cc(C(=O)CCl)c1 + [H]", "bond_dissociation_enthalpy_kj_per_mol": 473}
{"substituent": "methylthio", "molecule": "CSc1cccc(C(=O)CCl)c1", "product": "CSc1c[c]cc(C(=O)CCl)c1 + [H]", "bond_dissociation_enthalpy_kj_per_mol": 473}
{"substituent": "methoxy", "molecule": "COc1cccc(C(=O)CCl)c1", "product": "COc1c[c]cc(C(=O)CCl)c1 + [H]", "bond_dissociation_enthalpy_kj_per_mol": 473}
{"substituent": "bromo", "molecule": "O=C(CCl)c1cccc(Br)c1", "product": "O=C(CCl)c1c[c]cc(Br)c1 + [H]", "bond_dissociation_enthalpy_kj_per_mol": 473}
{"substituent": "chloro", "molecule": "O=C(CCl)c1cccc(Cl)c1", "product": "O=C(CCl)c1c[c]cc(Cl)c1 + [H]", "bond_dissociation_enthalpy_kj_per_mol": 473}
{"substituent": "ethynyl", "molecule": "C#Cc1cccc(C(=O)CCl)c1", "product": "C#Cc1c[c]cc(C(=O)CCl)c1 + [H]", "bond_dissociation_enthalpy_kj_per_mol": 473}
{"substituent": "hydroxy", "molecule": "O=C(CCl)c1cccc(O)c1", "product": "O=C(CCl)c1c[c]cc(O)c1 + [H]", "bond_dissociation_enthalpy_kj_per_mol": 473}
{"substituent": "mercapto", "molecule": "O=C(CCl)c1cccc(S)c1", "product": "O=C(CCl)c1c[c]cc(S)c1 + [H]", "bond_dissociation_enthalpy_kj_per_mol": 473}
{"substituent": "acetoxy", "molecule": "CC(=O)Oc1cccc(C(=O)CCl)c1", "product": "CC(=O)Oc1c[c]cc(C(=O)CCl)c1 + [H]", "bond_dissociation_enthalpy_kj_per_mol": 473}
{"substituent": "carbamoyl", "molecule": "NC(=O)c1cccc(C(=O)CCl)c1", "product": "NC(=O)c1c[c]cc(C(=O)CCl)c1 + [H]", "bond_dissociation_enthalpy_kj_per_mol": 474}
{"substituent": "methoxycarbonyl", "molecule": "COC(=O)c1cccc(C(=O)CCl)c1", "product": "COC(=O)c1c[c]cc(C(=O)CCl)c1 + [H]", "bond_dissociation_enthalpy_kj_per_mol": 474}
{"substituent": "formyl", "molecule": "O=Cc1cccc(C(=O)CCl)c1", "product": "O=Cc1c[c]cc(C(=O)CCl)c1 + [H]", "bond_dissociation_enthalpy_kj_per_mol": 474}
{"substituent": "carboxy", "molecule": "O=C(O)c1cccc(C(=O)CCl)c1", "product": "O=C(O)c1c[c]cc(C(=O)CCl)c1 + [H]", "bond_dissociation_enthalpy_kj_per_mol": 474}
{"substituent": "fluoro", "molecule": "O=C(CCl)c1cccc(F)c1", "product": "O=C(CCl)c1c[c]cc(F)c1 + [H]", "bond_dissociation_enthalpy_kj_per_mol": 474}
{"substituent": "methylsulfonyl", "molecule": "CS(=O)(=O)c1cccc(C(=O)CCl)c1", "product": "CS(=O)(=O)c1c[c]cc(C(=O)CCl)c1 + [H]", "bond_dissociation_enthalpy_kj_per_mol": 475}
{"substituent": "trifluoromethyl", "molecule": "O=C(CCl)c1cccc(C(F)(F)F)c1", "product": "O=C(CCl)c1c[c]cc(C(F)(F)F)c1 + [H]", "bond_dissociation_enthalpy_kj_per_mol": 475}
{"substituent": "cyano", "molecule": "N#Cc1cccc(C(=O)CCl)c1", "product": "N#Cc1c[c]cc(C(=O)CCl)c1 + [H]", "bond_dissociation_enthalpy_kj_per_mol": 475}
{"substituent": "nitro", "molecule": "O=C(CCl)c1cccc([N+](=O)[O-])c1", "product": "O=C(CCl)c1c[c]cc([N+](=O)[O-])c1 + [H]", "bond_dissociation_enthalpy_kj_per_mol": 476}

## Proton affinity

{"substituent": "nitro", "molecule": "CS(=O)(=O)c1ccc([N+](=O)[O-])cn1", "product": "CS(=O)(=O)c1ccc([N+](=O)[O-])c[nH+]1", "proton_affinity_kj_per_mol": 850}
{"substituent": "cyano", "molecule": "CS(=O)(=O)c1ccc(C#N)cn1", "product": "CS(=O)(=O)c1ccc(C#N)c[nH+]1", "proton_affinity_kj_per_mol": 851}
{"substituent": "trifluoromethyl", "molecule": "CS(=O)(=O)c1ccc(C(F)(F)F)cn1", "product": "CS(=O)(=O)c1ccc(C(F)(F)F)c[nH+]1", "proton_affinity_kj_per_mol": 867}
{"substituent": "methylsulfonyl", "molecule": "CS(=O)(=O)c1ccc(S(C)(=O)=O)nc1", "product": "CS(=O)(=O)c1ccc(S(C)(=O)=O)[nH+]c1", "proton_affinity_kj_per_mol": 872}
{"substituent": "fluoro", "molecule": "CS(=O)(=O)c1ccc(F)cn1", "product": "CS(=O)(=O)c1ccc(F)c[nH+]1", "proton_affinity_kj_per_mol": 875}
{"substituent": "formyl", "molecule": "CS(=O)(=O)c1ccc(C=O)cn1", "product": "CS(=O)(=O)c1ccc(C=O)c[nH+]1", "proton_affinity_kj_per_mol": 878}
{"substituent": "chloro", "molecule": "CS(=O)(=O)c1ccc(Cl)cn1", "product": "CS(=O)(=O)c1ccc(Cl)c[nH+]1", "proton_affinity_kj_per_mol": 880}
{"substituent": "bromo", "molecule": "CS(=O)(=O)c1ccc(Br)cn1", "product": "CS(=O)(=O)c1ccc(Br)c[nH+]1", "proton_affinity_kj_per_mol": 882}
{"substituent": "carboxy", "molecule": "CS(=O)(=O)c1ccc(C(=O)O)cn1", "product": "CS(=O)(=O)c1ccc(C(=O)O)c[nH+]1", "proton_affinity_kj_per_mol": 885}
{"substituent": "acetyl", "molecule": "CC(=O)c1ccc(S(C)(=O)=O)nc1", "product": "CC(=O)c1ccc(S(C)(=O)=O)[nH+]c1", "proton_affinity_kj_per_mol": 892}
{"substituent": "carbamoyl", "molecule": "CS(=O)(=O)c1ccc(C(N)=O)cn1", "product": "CS(=O)(=O)c1ccc(C(N)=O)c[nH+]1", "proton_affinity_kj_per_mol": 892}
{"substituent": "ethynyl", "molecule": "C#Cc1ccc(S(C)(=O)=O)nc1", "product": "C#Cc1ccc(S(C)(=O)=O)[nH+]c1", "proton_affinity_kj_per_mol": 894}
{"substituent": "methoxycarbonyl", "molecule": "COC(=O)c1ccc(S(C)(=O)=O)nc1", "product": "COC(=O)c1ccc(S(C)(=O)=O)[nH+]c1", "proton_affinity_kj_per_mol": 896}
{"substituent": "mercapto", "molecule": "CS(=O)(=O)c1ccc(S)cn1", "product": "CS(=O)(=O)c1ccc(S)c[nH+]1", "proton_affinity_kj_per_mol": 897}
{"substituent": "H", "molecule": "CS(=O)(=O)c1ccccn1", "product": "CS(=O)(=O)c1cccc[nH+]1", "proton_affinity_kj_per_mol": 899}
{"substituent": "hydroxy", "molecule": "CS(=O)(=O)c1ccc(O)cn1", "product": "CS(=O)(=O)c1ccc(O)c[nH+]1", "proton_affinity_kj_per_mol": 901}
{"substituent": "acetoxy", "molecule": "CC(=O)Oc1ccc(S(C)(=O)=O)nc1", "product": "CC(=O)Oc1ccc(S(C)(=O)=O)[nH+]c1", "proton_affinity_kj_per_mol": 906}
{"substituent": "vinyl", "molecule": "C=Cc1ccc(S(C)(=O)=O)nc1", "product": "C=Cc1ccc(S(C)(=O)=O)[nH+]c1", "proton_affinity_kj_per_mol": 910}
{"substituent": "methyl", "molecule": "Cc1ccc(S(C)(=O)=O)nc1", "product": "Cc1ccc(S(C)(=O)=O)[nH+]c1", "proton_affinity_kj_per_mol": 912}
{"substituent": "methylthio", "molecule": "CSc1ccc(S(C)(=O)=O)nc1", "product": "CSc1ccc(S(C)(=O)=O)[nH+]c1", "proton_affinity_kj_per_mol": 913}
{"substituent": "methoxy", "molecule": "COc1ccc(S(C)(=O)=O)nc1", "product": "COc1ccc(S(C)(=O)=O)[nH+]c1", "proton_affinity_kj_per_mol": 914}
{"substituent": "ethyl", "molecule": "CCc1ccc(S(C)(=O)=O)nc1", "product": "CCc1ccc(S(C)(=O)=O)[nH+]c1", "proton_affinity_kj_per_mol": 916}
{"substituent": "phenyl", "molecule": "CS(=O)(=O)c1ccc(-c2ccccc2)cn1", "product": "CS(=O)(=O)c1ccc(-c2ccccc2)c[nH+]1", "proton_affinity_kj_per_mol": 919}
{"substituent": "hydroxymethyl", "molecule": "CS(=O)(=O)c1ccc(CO)cn1", "product": "CS(=O)(=O)c1ccc(CO)c[nH+]1", "proton_affinity_kj_per_mol": 919}
{"substituent": "isopropyl", "molecule": "CC(C)c1ccc(S(C)(=O)=O)nc1", "product": "CC(C)c1ccc(S(C)(=O)=O)[nH+]c1", "proton_affinity_kj_per_mol": 920}
{"substituent": "cyclopropyl", "molecule": "CS(=O)(=O)c1ccc(C2CC2)cn1", "product": "CS(=O)(=O)c1ccc(C2CC2)c[nH+]1", "proton_affinity_kj_per_mol": 921}
{"substituent": "acetamido", "molecule": "CC(=O)Nc1ccc(S(C)(=O)=O)nc1", "product": "CC(=O)Nc1ccc(S(C)(=O)=O)[nH+]c1", "proton_affinity_kj_per_mol": 921}
{"substituent": "amino", "molecule": "CS(=O)(=O)c1ccc(N)cn1", "product": "CS(=O)(=O)c1ccc(N)c[nH+]1", "proton_affinity_kj_per_mol": 924}
{"substituent": "tert-butyl", "molecule": "CC(C)(C)c1ccc(S(C)(=O)=O)nc1", "product": "CC(C)(C)c1ccc(S(C)(=O)=O)[nH+]c1", "proton_affinity_kj_per_mol": 924}
{"substituent": "aminomethyl", "molecule": "CS(=O)(=O)c1ccc(CN)cn1", "product": "CS(=O)(=O)c1ccc(CN)c[nH+]1", "proton_affinity_kj_per_mol": 924}
{"substituent": "benzyl", "molecule": "CS(=O)(=O)c1ccc(Cc2ccccc2)cn1", "product": "CS(=O)(=O)c1ccc(Cc2ccccc2)c[nH+]1", "proton_affinity_kj_per_mol": 925}
{"substituent": "dimethylamino", "molecule": "CN(C)c1ccc(S(C)(=O)=O)nc1", "product": "CN(C)c1ccc(S(C)(=O)=O)[nH+]c1", "proton_affinity_kj_per_mol": 945}